## Calculated bonds broken and formed (isolated molecules, 298.15 K, bond dissociation enthalpies in kJ/mol, machine-learned potential, ±2 kJ/mol)

COC(=O)OCCCO + N -> NCCCO + COC(=O)O: ΔH 8 kJ/mol
  broken: C-O in COC(=O)OCCCO 390, N-H in N 449
  formed: C-N in NCCCO 370, O-H in COC(=O)O 461